Calculated effects of one substituent (isolated molecules, 298.15 K, from a machine-learned potential, ±1.9 kJ/mol)

Bond dissociation enthalpy

substituent      molecule           product                     bond dissociation enthalpy (kJ/mol)
carboxy          O=C(O)CC#CCCl      [C]#CCC(=O)O + [CH2]Cl      505
hydroxymethyl    OCCC#CCCl          [C]#CCCO + [CH2]Cl          502
bromo            ClCC#CCBr          [CH2]Cl + [C]#CCBr          505
dimethylamino    CN(C)CC#CCCl       [C]#CCN(C)C + [CH2]Cl       499
methylthio       CSCC#CCCl          [C]#CCSC + [CH2]Cl          503
methyl           CCC#CCCl           [C]#CCC + [CH2]Cl           502
benzyl           ClCC#CCCc1ccccc1   [CH2]Cl + [C]#CCCc1ccccc1   504
amino            NCC#CCCl           [C]#CCN + [CH2]Cl           500
chloro           ClCC#CCCl          [CH2]Cl + [C]#CCCl          504
methoxycarbonyl  COC(=O)CC#CCCl     [C]#CCC(=O)OC + [CH2]Cl     505
H                CC#CCCl            [C]#CC + [CH2]Cl            502
vinyl            C=CCC#CCCl         [C]#CCC=C + [CH2]Cl         503
aminomethyl      NCCC#CCCl          [C]#CCCN + [CH2]Cl          502
acetoxy          CC(=O)OCC#CCCl     [C]#CCOC(C)=O + [CH2]Cl     505
methylsulfonyl   CS(=O)(=O)CC#CCCl  [C]#CCS(C)(=O)=O + [CH2]Cl  508
ethyl            CCCC#CCCl          [C]#CCCC + [CH2]Cl          502
fluoro           FCC#CCCl           [C]#CCF + [CH2]Cl           503
carbamoyl        NC(=O)CC#CCCl      [C]#CCC(N)=O + [CH2]Cl      505
phenyl           ClCC#CCc1ccccc1    [CH2]Cl + [C]#CCc1ccccc1    501
formyl           O=CCC#CCCl         [C]#CCC=O + [CH2]Cl         504

Loss of hydrogen bromide

substituent     molecule                  product                     reaction enthalpy (kJ/mol)
trimethylsilyl  CC(=O)NC(Br)C[Si](C)(C)C  CC(=O)NC=C[Si](C)(C)C + Br  59
methyl          CCC(Br)NC(C)=O            CC=CNC(C)=O + Br            65
hydroxymethyl   CC(=O)NC(Br)CCO           CC(=O)NC=CCO + Br           69
H               CC(=O)NC(C)Br             C=CNC(C)=O + Br             70
methylsulfonyl  CC(=O)NC(Br)CS(C)(=O)=O   CC(=O)NC=CS(C)(=O)=O + Br   70
dimethylamino   CC(=O)NC(Br)CN(C)C        CC(=O)NC=CN(C)C + Br        54

Proton affinity

substituent     molecule                product                     proton affinity (kJ/mol)
methyl          CC(=O)C(N)=O            CC(=[OH+])C(N)=O            790
vinyl           C=CC(=O)C(N)=O          C=CC(=[OH+])C(N)=O          807
formyl          NC(=O)C(=O)C=O          NC(=O)C(=[OH+])C=O          743
4-methylphenyl  Cc1ccc(C(=O)C(N)=O)cc1  Cc1ccc(C(=[OH+])C(N)=O)cc1  853
dihydroxyboryl  NC(=O)C(=O)B(O)O        NC(=O)C(=[OH+])B(O)O        793
cyclopropyl     NC(=O)C(=O)C1CC1        NC(=O)C(=[OH+])C1CC1        830
H               NC(=O)C=O               NC(=O)C=[OH+]               747